**Enthalpies of isomers of C4H7ClOS, calculated (isolated molecules, 298.15 K, ±0.17 kcal/mol)**

isomer: ΔH relative to the lowest isomer listed (kcal/mol)
C[S@](=O)/C=C/CCl: 0.0
C[S@](=O)/C=C\CCl: 3.1